## Bonds broken and formed (calculated, gas phase, 298.15 K, bond dissociation enthalpies in kcal/mol, ±0.5 kcal/mol)

COC(=O)CN=CCC#N + O -> COC(=O)CO + N#CCC=N: ΔH 7.2 kcal/mol
  broken: C-N in COC(=O)CN=CCC#N 71.3, O-H in O 118.6
  formed: C-O in COC(=O)CO 90.9, N-H in N#CCC=N 91.8